Bond lengths and angles (calculated, isolated molecules, atoms numbered as in the SMILES, hydrogens last)

C#C[C@@H](C)[C@@H](OC)[C@@H](C)[C@@](C)(NN)c1coc(C=O)c1:

bond: length (Å)
- C1#C2: 1.206
- C2-C3: 1.464
- C3-C4: 1.529
- C3-C5: 1.552
- C5-O6: 1.424
- O6-C7: 1.412
- C5-C8: 1.535
- C8-C9: 1.528
- C8-C10: 1.564
- C10-C11: 1.533
- C10-N12: 1.478
- N12-N13: 1.424
- C10-C14: 1.509
- C14:C15: 1.365
- C15:O16: 1.353
- O16:C17: 1.364
- C17-C18: 1.455
- C18=O19: 1.213
- C17:C20: 1.364
- C20:C14: 1.425

angle: value (degrees)
- C1-C2-C3: 178.4
- C2-C3-C4: 112.2
- C2-C3-C5: 113.1
- C4-C3-C5: 113.6
- C3-C5-O6: 107.8
- C3-C5-C8: 114.8
- O6-C5-C8: 108.7
- C5-O6-C7: 113.8
- C5-C8-C9: 109.4
- C5-C8-C10: 113.4
- C9-C8-C10: 112.2
- C8-C10-C11: 111.2
- C8-C10-N12: 106.4
- C8-C10-C14: 109.9

C#C[C@@H](C)[C@H](OC)[C@@H](C)[C@](C)(NN)c1coc(C=O)c1:

bond: length (Å)
- C1#C2: 1.207
- C2-C3: 1.465
- C3-C4: 1.529
- C3-C5: 1.545
- C5-O6: 1.419
- O6-C7: 1.413
- C5-C8: 1.538
- C8-C9: 1.527
- C8-C10: 1.550
- C10-C11: 1.534
- C10-N12: 1.480
- N12-N13: 1.421
- C10-C14: 1.506
- C14:C15: 1.366
- C15:O16: 1.353
- O16:C17: 1.364
- C17-C18: 1.456
- C18=O19: 1.212
- C17:C20: 1.362
- C20:C14: 1.427

angle: value (degrees)
- C1-C2-C3: 177.4
- C2-C3-C4: 109.7
- C2-C3-C5: 110.1
- C4-C3-C5: 113.4
- C3-C5-O6: 109.8
- C3-C5-C8: 110.3
- O6-C5-C8: 108.7
- C5-O6-C7: 115.2
- C5-C8-C9: 110.9
- C5-C8-C10: 112.9
- C9-C8-C10: 113.8
- C8-C10-C11: 110.8
- C8-C10-N12: 107.9
- C8-C10-C14: 112.3

C#C[C@@H](C)[C@@H]1c2nncnc2C[C@@H]1[Si](C)(C)[C@H](OC)S(C)(=O)=O:

bond: length (Å)
- C1#C2: 1.207
- C2-C3: 1.466
- C3-C4: 1.533
- C3-C5: 1.552
- C5-C6: 1.508
- C6:N7: 1.317
- N7:N8: 1.347
- N8:C9: 1.325
- C9:N10: 1.349
- N10:C11: 1.315
- C11-C12: 1.495
- C12-C13: 1.553
- C13-Si14: 1.884
- Si14-C15: 1.864
- Si14-C16: 1.860
- Si14-C17: 1.927
- C17-O18: 1.422
- O18-C19: 1.418
- C17-S20: 1.784
- S20-C21: 1.766
- S20=O22: 1.434
- S20=O23: 1.441
- C13-C5: 1.560
- C11:C6: 1.404

angle: value (degrees)
- C1-C2-C3: 176.1
- C2-C3-C4: 108.2
- C2-C3-C5: 110.1
- C4-C3-C5: 113.2
- C3-C5-C6: 111.2
- C3-C5-C13: 115.1
- C6-C5-C13: 100.1
- C5-C6-N7: 126.3
- C5-C6-C11: 111.1
- N7-C6-C11: 122.5
- C6-N7-N8: 116.7
- N7-N8-C9: 118.5
- N8-C9-N10: 128.0
- C9-N10-C11: 112.7

C#C[C@@H](C)[C@@H]1c2nncnc2C[C@H]1[Si](C)(C)[C@@H](OC)S(C)(=O)=O:

bond: length (Å)
- C1#C2: 1.206
- C2-C3: 1.466
- C3-C4: 1.529
- C3-C5: 1.547
- C5-C6: 1.503
- C6:N7: 1.318
- N7:N8: 1.346
- N8:C9: 1.325
- C9:N10: 1.348
- N10:C11: 1.316
- C11-C12: 1.494
- C12-C13: 1.552
- C13-Si14: 1.876
- Si14-C15: 1.865
- Si14-C16: 1.864
- Si14-C17: 1.919
- C17-O18: 1.408
- O18-C19: 1.427
- C17-S20: 1.792
- S20-C21: 1.766
- S20=O22: 1.436
- S20=O23: 1.438
- C13-C5: 1.559
- C11:C6: 1.404

angle: value (degrees)
- C1-C2-C3: 178.1
- C2-C3-C4: 110.3
- C2-C3-C5: 109.2
- C4-C3-C5: 112.5
- C3-C5-C6: 112.1
- C3-C5-C13: 112.2
- C6-C5-C13: 101.9
- C5-C6-N7: 126.2
- C5-C6-C11: 111.3
- N7-C6-C11: 122.5
- C6-N7-N8: 116.8
- N7-N8-C9: 118.5
- N8-C9-N10: 127.9
- C9-N10-C11: 112.8

C#C[C@@H](C)[C@H]1c2nncnc2C[C@@H]1[Si](C)(C)[C@@H](OC)S(C)(=O)=O:

bond: length (Å)
- C1#C2: 1.206
- C2-C3: 1.464
- C3-C4: 1.530
- C3-C5: 1.547
- C5-C6: 1.499
- C6:N7: 1.315
- N7:N8: 1.348
- N8:C9: 1.325
- C9:N10: 1.350
- N10:C11: 1.314
- C11-C12: 1.493
- C12-C13: 1.559
- C13-Si14: 1.884
- Si14-C15: 1.865
- Si14-C16: 1.857
- Si14-C17: 1.922
- C17-O18: 1.408
- O18-C19: 1.431
- C17-S20: 1.801
- S20-C21: 1.766
- S20=O22: 1.437
- S20=O23: 1.439
- C13-C5: 1.561
- C11:C6: 1.401

angle: value (degrees)
- C1-C2-C3: 178.4
- C2-C3-C4: 110.6
- C2-C3-C5: 109.9
- C4-C3-C5: 113.1
- C3-C5-C6: 110.4
- C3-C5-C13: 114.4
- C6-C5-C13: 103.3
- C5-C6-N7: 125.1
- C5-C6-C11: 112.0
- N7-C6-C11: 122.8
- C6-N7-N8: 116.7
- N7-N8-C9: 118.3
- N8-C9-N10: 128.0
- C9-N10-C11: 112.8

C#C[C@@H](C)N1[C@@H]2C[C@@H](F)CO[C@H]2[C@H](Cl)[C@@H]1[Si](C)(C)C:

bond: length (Å)
- C1#C2: 1.207
- C2-C3: 1.478
- C3-C4: 1.524
- C3-N5: 1.467
- N5-C6: 1.466
- C6-C7: 1.521
- C7-C8: 1.524
- C8-F9: 1.395
- C8-C10: 1.519
- C10-O11: 1.418
- O11-C12: 1.401
- C12-C13: 1.502
- C13-Cl14: 1.784
- C13-C15: 1.539
- C15-Si16: 1.906
- Si16-C17: 1.868
- Si16-C18: 1.868
- Si16-C19: 1.872
- C15-N5: 1.513
- C12-C6: 1.518

angle: value (degrees)
- C1-C2-C3: 177.7
- C2-C3-C4: 110.4
- C2-C3-N5: 112.4
- C4-C3-N5: 112.4
- C3-N5-C6: 115.0
- C3-N5-C15: 111.0
- C6-N5-C15: 107.5
- N5-C6-C7: 117.8
- N5-C6-C12: 103.0
- C7-C6-C12: 107.2
- C6-C7-C8: 107.8
- C7-C8-F9: 108.0
- C7-C8-C10: 113.7
- F9-C8-C10: 108.7